**Isomers of C3H4O2, calculated (gas phase, 298.15 K, from a machine-learned potential, ±0.6 kJ/mol)**

isomer	ΔH relative to the lowest isomer listed (kJ/mol)
O=C/C=C\O	0.0
O=C/C=C/O	26.2